Proton affinities (calculated, isolated molecules, 298.15 K, ±0.5 kcal/mol)

O=C1CCC(Br)CC1S

ion formed	atom	proton affinity (kcal/mol)
[OH+]=C1CCC(Br)CC1S	O	201.4

O=C1CCC(Br)CC1[N+](=O)[O-]

ion formed	atom	proton affinity (kcal/mol)
O=[N+]([O-])C1CC(Br)CCC1=[OH+]	O	187.6

O=C1CCC(Br)CC1c1ccccc1

ion formed	atom	proton affinity (kcal/mol)
[OH+]=C1CCC(Br)CC1c1ccccc1	O	207.0

O=C1CCC(C(=O)O)CC1

ion formed	atom	proton affinity (kcal/mol)
O=C(O)C1CCC(=[OH+])CC1	O	200.6
O=C1CCC(C(O)=[OH+])CC1	O	193.3
O=C1CCC(C(=O)[OH2+])CC1	O	175.2

O=C1CCC(C(=O)O)CC1Br

ion formed	atom	proton affinity (kcal/mol)
O=C(O)C1CCC(=[OH+])C(Br)C1	O	195.6
O=C1CCC(C(O)=[OH+])CC1Br	O	192.1

O=C1CCC(C(=O)O)CC1Cl

ion formed	atom	proton affinity (kcal/mol)
O=C(O)C1CCC(=[OH+])C(Cl)C1	O	195.5
O=C1CCC(C(O)=[OH+])CC1Cl	O	192.5

O=C1CCC(C(=O)O)CC1F

ion formed	atom	proton affinity (kcal/mol)
O=C(O)C1CCC(=[OH+])C(F)C1	O	198.9
O=C1CCC(C(O)=[OH+])CC1F	O	189.8
O=C1CCC(C(=O)[OH2+])CC1F	O	174.0

O=C1CCC(C(F)(F)F)CC1

ion formed	atom	proton affinity (kcal/mol)
[OH+]=C1CCC(C(F)(F)F)CC1	O	194.4